# Conformers (computed, isolated molecules, atoms numbered as in the SMILES, hydrogens last, ±0.4 kJ/mol)

## Nc1scc(C(=O)O)c1C(F)F

conformer: shape, ΔE (kJ/mol)
1: H13-N1-C2-S3 32°; C4-C5-C6-O7 -180°; C5-C6-O8-H16 180°; C5-C9-C10-F11 95°, 0.00
2: H13-N1-C2-S3 -39°; C4-C5-C6-O7 1°; C5-C6-O8-H16 -179°; C5-C9-C10-F11 -158°, 7.10
3: H13-N1-C2-S3 -109°; C4-C5-C6-O7 -20°; C5-C6-O8-H16 180°; C5-C9-C10-F11 -40°, 21.06
4: H13-N1-C2-S3 14°; C4-C5-C6-O7 161°; C5-C6-O8-H16 177°; C5-C9-C10-F11 79°, 21.76
5: H13-N1-C2-S3 29°; C4-C5-C6-O7 -150°; C5-C6-O8-H16 11°; C5-C9-C10-F11 94°, 23.89

## O=C(O)C[C@@H]1C(=O)NC(=O)[C@@H]1C(F)(F)F

1: O1-C2-O3-H16 0°; O1-C2-C4-C5 10°; C2-C4-C5-C6 -166°; C9-C11-C12-F13 179°, 0.00
2: O1-C2-O3-H16 1°; O1-C2-C4-C5 -30°; C2-C4-C5-C6 -73°; C9-C11-C12-F13 177°, 7.51
3: O1-C2-O3-H16 0°; O1-C2-C4-C5 -9°; C2-C4-C5-C6 54°; C9-C11-C12-F13 62°, 7.59
4: O1-C2-O3-H16 0°; O1-C2-C4-C5 -166°; C2-C4-C5-C6 -169°; C9-C11-C12-F13 179°, 8.90
5: O1-C2-O3-H16 -3°; O1-C2-C4-C5 144°; C2-C4-C5-C6 -63°; C9-C11-C12-F13 58°, 13.18

## C=CN1CCC(NC(C)=O)CC1

1: C1-C2-N3-C4 143°; C5-C6-N7-C8 -77°; C6-N7-C8-C9 175°, 0.00
2: C1-C2-N3-C4 -148°; C5-C6-N7-C8 -79°; C6-N7-C8-C9 176°, 3.42
3: C1-C2-N3-C4 143°; C5-C6-N7-C8 75°; C6-N7-C8-C9 -178°, 3.62
4: C1-C2-N3-C4 11°; C5-C6-N7-C8 -80°; C6-N7-C8-C9 176°, 3.83
5: C1-C2-N3-C4 -8°; C5-C6-N7-C8 79°; C6-N7-C8-C9 178°, 4.25

## S/C=C\[C@@H]1CO1

1: H7-S1-C2-C3 -157°; C2-C3-C4-C5 -142°, 0.00
2: H7-S1-C2-C3 6°; C2-C3-C4-C5 58°, 1.68
3: H7-S1-C2-C3 4°; C2-C3-C4-C5 -85°, 6.00
4: H7-S1-C2-C3 180°; C2-C3-C4-C5 -87°, 6.49

## NC(=O)[C@@H](NC(F)F)C(=O)O

1: H12-N1-C2-O3 -1°; N1-C2-C4-N5 4°; C2-C4-N5-C6 -110°; C4-N5-C6-F7 -173°; C2-C4-C9-O10 -140°; hydrogen bond N5-H···O10 2.10 Å; hydrogen bond O11-H···O3 1.73 Å, 0.00
2: H12-N1-C2-O3 -7°; N1-C2-C4-N5 -172°; C2-C4-N5-C6 -126°; C4-N5-C6-F7 177°; C2-C4-C9-O10 60°; hydrogen bond N1-H···O10 2.05 Å; hydrogen bond N5-H···O3 2.04 Å; hydrogen bond O11-H···N5 1.95 Å, 3.44
3: H12-N1-C2-O3 174°; N1-C2-C4-N5 21°; C2-C4-N5-C6 87°; C4-N5-C6-F7 -164°; C2-C4-C9-O10 -156°; hydrogen bond O11-H···O3 1.66 Å, 9.12
4: H12-N1-C2-O3 -6°; N1-C2-C4-N5 -175°; C2-C4-N5-C6 -137°; C4-N5-C6-F7 -62°; C2-C4-C9-O10 66°; hydrogen bond N1-H···O10 2.11 Å; hydrogen bond N5-H···O3 2.04 Å, 10.28
5: H12-N1-C2-O3 3°; N1-C2-C4-N5 26°; C2-C4-N5-C6 -147°; C4-N5-C6-F7 70°; C2-C4-C9-O10 -92°, 13.54

## CN(c1nnco1)c1nscc1C(=O)Oc1nnns1

1: C1-N2-C3-N4 -148°; C1-N2-C8-N9 15°; C11-C12-C13-O14 29°; C12-C13-O15-C16 -167°; C13-O15-C16-N17 168°, 0.00
2: C1-N2-C3-N4 -132°; C1-N2-C8-N9 13°; C11-C12-C13-O14 -161°; C12-C13-O15-C16 -178°; C13-O15-C16-N17 178°, 2.83